Conformers, computed (isolated molecules, atoms numbered as in the SMILES, hydrogens last, from a machine-learned potential, ±0.1 kcal/mol)

N#CC[C@@H]1NC(=O)[C@H]1CCl

{"conformer": "1", "shape": "C2-C3-C4-N5 -66°; C6-C8-C9-Cl10 168°", "delta_e_kcal_per_mol": 0.00}
{"conformer": "2", "shape": "C2-C3-C4-N5 168°; C6-C8-C9-Cl10 52°", "delta_e_kcal_per_mol": 0.75}
{"conformer": "3", "shape": "C2-C3-C4-N5 54°; C6-C8-C9-Cl10 167°", "delta_e_kcal_per_mol": 0.81}
{"conformer": "4", "shape": "C2-C3-C4-N5 -67°; C6-C8-C9-Cl10 53°", "delta_e_kcal_per_mol": 1.09}
{"conformer": "5", "shape": "C2-C3-C4-N5 56°; C6-C8-C9-Cl10 54°", "delta_e_kcal_per_mol": 1.51}

N#CC[C@@H]1NC(=O)[C@@H]1CF

{"conformer": "1", "shape": "C2-C3-C4-N5 -67°; C6-C8-C9-F10 -168°", "delta_e_kcal_per_mol": 0.00}
{"conformer": "2", "shape": "C2-C3-C4-N5 171°; C6-C8-C9-F10 -48°", "delta_e_kcal_per_mol": 0.20}
{"conformer": "3", "shape": "C2-C3-C4-N5 -69°; C6-C8-C9-F10 -47°", "delta_e_kcal_per_mol": 0.54}
{"conformer": "4", "shape": "C2-C3-C4-N5 39°; C6-C8-C9-F10 -170°", "delta_e_kcal_per_mol": 1.35}

N#CC[C@@H]1NC(=O)[C@H]1CF

{"conformer": "1", "shape": "C2-C3-C4-N5 169°; C6-C8-C9-F10 52°", "delta_e_kcal_per_mol": 0.00}
{"conformer": "2", "shape": "C2-C3-C4-N5 -67°; C6-C8-C9-F10 54°", "delta_e_kcal_per_mol": 0.30}
{"conformer": "3", "shape": "C2-C3-C4-N5 57°; C6-C8-C9-F10 55°", "delta_e_kcal_per_mol": 0.72}
{"conformer": "4", "shape": "C2-C3-C4-N5 174°; C6-C8-C9-F10 170°", "delta_e_kcal_per_mol": 1.54}

N#CC[C@@H]1NC(=O)[C@@H]1Oc1ccccc1

{"conformer": "1", "shape": "C2-C3-C4-N5 -68°; C6-C8-O9-C10 90°; C8-O9-C10-C11 -26°", "delta_e_kcal_per_mol": 0.00}
{"conformer": "2", "shape": "C2-C3-C4-N5 -65°; C6-C8-O9-C10 179°; C8-O9-C10-C11 -174°", "delta_e_kcal_per_mol": 0.61}
{"conformer": "3", "shape": "C2-C3-C4-N5 176°; C6-C8-O9-C10 93°; C8-O9-C10-C11 150°", "delta_e_kcal_per_mol": 0.84}

N#CC[C@@H]1NC(=O)[C@H]1Oc1ccccc1

{"conformer": "1", "shape": "C2-C3-C4-N5 -66°; C6-C8-O9-C10 -90°; C8-O9-C10-C11 26°", "delta_e_kcal_per_mol": 0.00}
{"conformer": "2", "shape": "C2-C3-C4-N5 53°; C6-C8-O9-C10 -89°; C8-O9-C10-C11 -158°", "delta_e_kcal_per_mol": 0.59}
{"conformer": "3", "shape": "C2-C3-C4-N5 170°; C6-C8-O9-C10 -91°; C8-O9-C10-C11 -154°", "delta_e_kcal_per_mol": 1.01}
{"conformer": "4", "shape": "C2-C3-C4-N5 -66°; C6-C8-O9-C10 53°; C8-O9-C10-C11 109°", "delta_e_kcal_per_mol": 1.69}

N#CC[C@@H]1NC(=O)[C@H]1c1ccc(C#N)cc1

{"conformer": "1", "shape": "C2-C3-C4-N5 172°; C6-C8-C9-C10 155°", "delta_e_kcal_per_mol": 0.00}
{"conformer": "2", "shape": "C2-C3-C4-N5 -67°; C6-C8-C9-C10 140°", "delta_e_kcal_per_mol": 0.64}
{"conformer": "3", "shape": "C2-C3-C4-N5 -66°; C6-C8-C9-C10 -154°", "delta_e_kcal_per_mol": 0.71}
{"conformer": "4", "shape": "C2-C3-C4-N5 56°; C6-C8-C9-C10 24°", "delta_e_kcal_per_mol": 1.25}